## Conformers (computed, isolated molecules, atoms numbered as in the SMILES, hydrogens last, ±0.1 kcal/mol)

### C#Cc1cc(S(C)(=O)=O)c2ccc(CN)cc2n1

conformer: shape | energy above the lowest (kcal/mol)
- 1: C4-C5-S6-C7 108°; C12-C13-C14-N15 52°; C13-C14-N15-H28 68° | 0.00
- 2: C4-C5-S6-C7 108°; C12-C13-C14-N15 -47°; C13-C14-N15-H28 -68° | 0.01
- 3: C4-C5-S6-C7 107°; C12-C13-C14-N15 -73°; C13-C14-N15-H28 61° | 0.52
- 4: C4-C5-S6-C7 107°; C12-C13-C14-N15 167°; C13-C14-N15-H28 -70° | 0.52
- 5: C4-C5-S6-C7 -107°; C12-C13-C14-N15 -73°; C13-C14-N15-H28 -56° | 0.60

### OCCN1CNC[C@@H]2CC[C@@]2(C(F)(F)F)C1

- 1: H17-O1-C2-C3 41°; O1-C2-C3-N4 -53°; C2-C3-N4-C5 152°; C10-C11-C12-F13 73°; hydrogen bond O1-H···N4 2.25 Å | 0.00
- 2: H17-O1-C2-C3 -41°; O1-C2-C3-N4 55°; C2-C3-N4-C5 82°; C10-C11-C12-F13 74°; hydrogen bond O1-H···N4 2.24 Å | 0.22
- 3: H17-O1-C2-C3 43°; O1-C2-C3-N4 -54°; C2-C3-N4-C5 -83°; C10-C11-C12-F13 74°; hydrogen bond O1-H···N4 2.25 Å | 1.55
- 4: H17-O1-C2-C3 -40°; O1-C2-C3-N4 53°; C2-C3-N4-C5 -135°; C10-C11-C12-F13 77°; hydrogen bond O1-H···N4 2.22 Å | 1.92
- 5: H17-O1-C2-C3 -40°; O1-C2-C3-N4 52°; C2-C3-N4-C5 79°; C10-C11-C12-F13 -51°; hydrogen bond O1-H···N4 2.20 Å | 3.41

### OCCN1CNC[C@@H]2CC[C@]2(C(F)(F)F)C1

- 1: H17-O1-C2-C3 -38°; O1-C2-C3-N4 53°; C2-C3-N4-C5 79°; C10-C11-C12-F13 49°; hydrogen bond O1-H···N4 2.22 Å | 0.00
- 2: H17-O1-C2-C3 42°; O1-C2-C3-N4 -56°; C2-C3-N4-C5 153°; C10-C11-C12-F13 170°; hydrogen bond O1-H···N4 2.26 Å | 0.53
- 3: H17-O1-C2-C3 -51°; O1-C2-C3-N4 60°; C2-C3-N4-C5 -153°; C10-C11-C12-F13 166° | 1.47
- 4: H17-O1-C2-C3 -34°; O1-C2-C3-N4 50°; C2-C3-N4-C5 71°; C10-C11-C12-F13 164°; hydrogen bond O1-H···N4 2.18 Å | 2.09
- 5: H17-O1-C2-C3 -74°; O1-C2-C3-N4 68°; C2-C3-N4-C5 -61°; C10-C11-C12-F13 -65°; hydrogen bond O1-H···N6 1.94 Å | 2.54

### CC(=O)C[C@H]1C=C[C@@H](CN)C=C1

- 1: C1-C2-C4-C5 169°; C2-C4-C5-C6 169°; C7-C8-C9-N10 62°; C8-C9-N10-H24 -57° | 0.00
- 2: C1-C2-C4-C5 98°; C2-C4-C5-C6 -65°; C7-C8-C9-N10 61°; C8-C9-N10-H24 55° | 0.82
- 3: C1-C2-C4-C5 -172°; C2-C4-C5-C6 67°; C7-C8-C9-N10 59°; C8-C9-N10-H24 177° | 1.08
- 4: C1-C2-C4-C5 168°; C2-C4-C5-C6 169°; C7-C8-C9-N10 -175°; C8-C9-N10-H24 -62° | 1.37
- 5: C1-C2-C4-C5 -168°; C2-C4-C5-C6 67°; C7-C8-C9-N10 -174°; C8-C9-N10-H24 -62° | 1.40